Enthalpies of homolysis of C=Cn1cc(CN)nn1 (computed, isolated molecules, 298.15 K, from a machine-learned potential, ±2 kJ/mol)

bond	radicals formed	enthalpy of homolysis (kJ/mol)
C-N	vinyl radical, [CH]=C + NCC1=C[N]N=N1	439
C-C	C=Cn1c[c]nn1 + [CH2]N	435
C-N	[CH2]c1cn(C=C)nn1 + amino radical, [NH2]	317
C-H	[CH]=Cn1cc(CN)nn1 + hydrogen atom, [H]	473
C-H	C=[C]n1cc(CN)nn1 + hydrogen atom, [H]	469
C-H	C=Cn1[c]c(CN)nn1 + hydrogen atom, [H]	507
C-H	C=Cn1cc([CH]N)nn1 + hydrogen atom, [H]	349
N-H	C=Cn1cc(C[NH])nn1 + hydrogen atom, [H]	422